Geometry, computed (gas phase, Å, at the energy minimum)

OC1=C[C@@H]1O, C3H4O2:

Rotational constants (GHz): 11.205, 4.008, 3.257

9
C3H4O2
C -0.079 -0.740 -0.157
O 0.535 -1.830 -0.627
H 1.427 -1.849 -0.272
H -2.198 0.131 -0.392
H 0.082 0.533 1.683
H 0.625 1.657 -0.832
C 0.029 0.510 0.600
C -1.172 -0.032 -0.123
O 0.752 1.621 0.120

OC1=C[C@@H]1c1ccccc1, C9H8O:

Rotational constants (GHz): 3.283, 0.815, 0.750

18
C9H8O
H 0.589 -1.237 -1.246
H 0.445 1.330 -3.173
H 0.749 0.507 3.374
C 1.328 -1.089 2.062
H 1.838 -1.650 2.833
C -0.719 1.142 -0.986
C 0.716 0.121 2.365
H -1.123 2.084 -0.614
H -2.965 -0.460 -1.662
C 0.058 0.837 1.370
H -0.419 1.780 1.609
C 1.280 -1.575 0.758
O -2.438 -0.308 -2.450
H 1.753 -2.516 0.515
C -0.316 1.063 -2.468
C 0.623 -0.857 -0.233
C 0.004 0.359 0.062
C -1.404 0.469 -2.115

OCC1=CC1, C4H6O:

Rotational constants (GHz): 15.455, 3.227, 2.779

11
C4H6O
H 0.559 -0.947 2.095
H -1.374 -1.185 0.704
C 0.803 1.159 -0.127
O 0.514 -1.651 1.445
C -0.321 1.177 -1.131
H 1.631 1.705 0.281
H -0.098 1.023 -2.182
H -0.246 -1.965 -0.394
H -1.195 1.794 -0.945
C -0.324 -1.216 0.394
C 0.052 0.106 -0.142